Electron affinities of radicals (calculated, gas phase, 298.15 K, ±0.019 eV):

radical	anion	electron affinity (eV)
[NH]CC=CCCl	[NH-]CC=CCCl	1.146
C#CC=CCO[O]	C#CC=CCO[O-]	1.568
N#C[CH]C=CCO	N#C[CH-]C=CCO	1.977
COCC=CC[O]	COCC=CC[O-]	2.079
[O]CC=COc1ccccc1	[O-]CC=COc1ccccc1	2.191
[O]CCC=CCCl	[O-]CCC=CCCl	2.289
COC(=O)C=CC[O]	COC(=O)C=CC[O-]	2.353
N#CCC=CC[O]	N#CCC=CC[O-]	2.508
[O]CC=CCO	[O-]CC=CCO	2.722
[NH]C(=O)C=CCO	[NH-]C(=O)C=CCO	3.357
[C]#CC=CCOO	[C-]#CC=CCOO	3.493